**Reaction thermochemistry, computed (isolated molecules, 298.15 K, ±0.5 kcal/mol)**

reaction: reaction enthalpy (kcal/mol); Gibbs energy of reaction (kcal/mol)
COBCCN + ClCl (chlorine) ⇌ COBC(Cl)CN + Cl (hydrogen chloride): -29.5; -29.3
COBCCN + ClCl (chlorine) ⇌ COBCC(N)Cl + Cl (hydrogen chloride): -36.8; -36.4
COC(=O)BCP(C)C + ClCl (chlorine) ⇌ COC(=O)BC(Cl)P(C)C + Cl (hydrogen chloride): -26.8; -26.4
COC(=O)BCP(C)C + ClCl (chlorine) ⇌ COC(=O)BCP(C)CCl + Cl (hydrogen chloride): -27.2; -26.7
COCBCC=O + OO (hydrogen peroxide) ⇌ COCBCC(=O)O + O (water): -87.4; -86.0
COCB[SiH3] + ClCl (chlorine) ⇌ [SiH3]BCOCCl + Cl (hydrogen chloride): -32.6; -31.7